Reaction energies, computed (isolated molecules, 298.15 K, from a machine-learned potential, ±0.6 kcal/mol)

reaction: type; reaction enthalpy (kcal/mol); ΔG (kcal/mol)
- c1cnc2cscc2n1 + ClCl = Clc1scc2nccnc12 + Cl: chlorination of the aromatic ring; -24.1; -24.1
- c1cnc2csnc2c1 + O[N+](=O)[O-] = O=[N+]([O-])c1ccc2nscc2n1 + O: nitration of the aromatic ring with nitric acid; -28.0; -26.7
- c1cnc2ncsc2c1 + ClCl = Clc1cnc2ncsc2c1 + Cl: chlorination of the aromatic ring; -27.8; -27.4